Enthalpies of isomers of C6H13NSi, computed (isolated molecules, 298.15 K, from a machine-learned potential, ±0.008 eV):

{"isomer": "NC/C=C/[C@H]1C[C@H]1[SiH3]", "enthalpy_above_the_lowest_of_these_ev": 0.000}
{"isomer": "NC/C=C/[C@H]1C[C@@H]1[SiH3]", "enthalpy_above_the_lowest_of_these_ev": 0.012}
{"isomer": "NC/C=C\\[C@H]1C[C@@H]1[SiH3]", "enthalpy_above_the_lowest_of_these_ev": 0.017}
{"isomer": "NC/C=C\\[C@H]1C[C@H]1[SiH3]", "enthalpy_above_the_lowest_of_these_ev": 0.070}